Computed positions (Å), relaxed molecules. Atoms in the order of the SMILES, hydrogens last

Positions:
O1 1.897 1.282 2.537
C2 1.616 1.122 1.383
N3 2.351 0.415 0.445
C4 1.707 0.220 -0.765
O5 2.171 -0.340 -1.721
C6 0.303 0.821 -0.632
C7 -0.696 -0.269 -0.488
C8 -1.817 -0.599 -1.170
C9 -2.341 -1.769 -0.529
C10 -1.495 -2.051 0.489
O11 -0.478 -1.146 0.530
C12 0.421 1.698 0.623
F13 -0.702 1.713 1.394
H14 3.246 0.002 0.653
H15 0.068 1.390 -1.528
H16 -2.218 -0.080 -2.022
H17 -3.226 -2.319 -0.791
H18 -1.468 -2.818 1.239
H19 0.664 2.728 0.354

SMILES: O=C1NC(=O)[C@@H](c2ccco2)[C@H]1F


Positions:
C1 1.238 -0.097 2.070
C2 0.205 0.237 1.026
O3 -0.932 0.542 1.329
C4 0.680 0.168 -0.381
C5 -0.095 0.090 -1.471
C6 -1.580 0.062 -1.503
Br7 -2.152 -1.539 -2.468
H8 2.070 0.605 2.000
H9 1.642 -1.093 1.890
H10 0.794 -0.047 3.059
H11 1.754 0.141 -0.516
H12 0.389 0.018 -2.438
H13 -1.982 0.893 -2.075
H14 -2.030 0.022 -0.521

SMILES: CC(=O)/C=C\CBr